Enthalpies of isomers (computed, isolated molecules, 298.15 K):

C7H9F3O2 (±0.9 kJ/mol):

{"isomer": "CC(=O)O[C@@H]1CC[C@H]1C(F)(F)F", "delta_h_relative_to_the_lowest_isomer_listed_kj_per_mol": 0.0}
{"isomer": "CC(=O)O[C@@H]1CC[C@@H]1C(F)(F)F", "delta_h_relative_to_the_lowest_isomer_listed_kj_per_mol": 5.3}

C7H14O (±0.8 kJ/mol):

{"isomer": "C[C@@H]1CCC[C@@H](C)O1", "delta_h_relative_to_the_lowest_isomer_listed_kj_per_mol": 12.7}
{"isomer": "C[C@@H]1CCC[C@H](C)O1", "delta_h_relative_to_the_lowest_isomer_listed_kj_per_mol": 0.0}

C15H20N2O5S (±1.4 kJ/mol):

{"isomer": "O=C(O[C@@]1(O)CCCc2nnoc21)[C@@]12CCCO[C@H]1CCSC2", "delta_h_relative_to_the_lowest_isomer_listed_kj_per_mol": 22.3}
{"isomer": "O=C(O[C@@]1(O)CCCc2nnoc21)[C@]12CCCO[C@H]1CCSC2", "delta_h_relative_to_the_lowest_isomer_listed_kj_per_mol": 0.0}
{"isomer": "O=C(O[C@@]1(O)CCCc2nnoc21)[C@@]12CCCO[C@@H]1CCSC2", "delta_h_relative_to_the_lowest_isomer_listed_kj_per_mol": 5.5}
{"isomer": "O=C(O[C@@]1(O)CCCc2nnoc21)[C@]12CCCO[C@@H]1CCSC2", "delta_h_relative_to_the_lowest_isomer_listed_kj_per_mol": 9.7}

C13H11F3N2O2 (±4 kJ/mol):

{"isomer": "CC(=O)c1c[nH]c2cc(OC(F)(F)F)c3c(c12)CCN3", "delta_h_relative_to_the_lowest_isomer_listed_kj_per_mol": 0.0}
{"isomer": "C=CN1Cc2cnc3occc3c2C[C@@H]1OC(F)(F)F", "delta_h_relative_to_the_lowest_isomer_listed_kj_per_mol": 92.3}
{"isomer": "ONc1ccncc1Cc1cccc(OC(F)(F)F)c1", "delta_h_relative_to_the_lowest_isomer_listed_kj_per_mol": 170.9}

C5H7NO (±1.4 kJ/mol):

{"isomer": "C/C(O)=C/CC#N", "delta_h_relative_to_the_lowest_isomer_listed_kj_per_mol": 36.2}
{"isomer": "N#CCC/C=C\\O", "delta_h_relative_to_the_lowest_isomer_listed_kj_per_mol": 53.5}
{"isomer": "C/C=C/OCC#N", "delta_h_relative_to_the_lowest_isomer_listed_kj_per_mol": 109.8}
{"isomer": "NC[C@@H]1C=C1C=O", "delta_h_relative_to_the_lowest_isomer_listed_kj_per_mol": 260.3}
{"isomer": "OCn1cccc1", "delta_h_relative_to_the_lowest_isomer_listed_kj_per_mol": 24.1}
{"isomer": "C=CC1=NCCO1", "delta_h_relative_to_the_lowest_isomer_listed_kj_per_mol": 65.1}
{"isomer": "NCc1ccoc1", "delta_h_relative_to_the_lowest_isomer_listed_kj_per_mol": 58.1}
{"isomer": "C[C@@H]1C=C1C(N)=O", "delta_h_relative_to_the_lowest_isomer_listed_kj_per_mol": 159.5}
{"isomer": "C#CC/C(C)=N\\O", "delta_h_relative_to_the_lowest_isomer_listed_kj_per_mol": 280.6}
{"isomer": "C#CCC(=O)CN", "delta_h_relative_to_the_lowest_isomer_listed_kj_per_mol": 163.5}
{"isomer": "C#C[C@@H](C=O)CN", "delta_h_relative_to_the_lowest_isomer_listed_kj_per_mol": 183.9}
{"isomer": "CCC(=O)CC#N", "delta_h_relative_to_the_lowest_isomer_listed_kj_per_mol": 0.0}

C7H10FNO (±1.9 kJ/mol):

{"isomer": "O=C(CCF)/N=C/C1CC1", "delta_h_relative_to_the_lowest_isomer_listed_kj_per_mol": 68.9}
{"isomer": "CC(C)c1cc(CF)on1", "delta_h_relative_to_the_lowest_isomer_listed_kj_per_mol": 83.9}
{"isomer": "CC#CCNC(=O)CCF", "delta_h_relative_to_the_lowest_isomer_listed_kj_per_mol": 76.6}
{"isomer": "CC(C)(C)c1cc(F)on1", "delta_h_relative_to_the_lowest_isomer_listed_kj_per_mol": 84.6}
{"isomer": "CC(C)(C)c1nocc1F", "delta_h_relative_to_the_lowest_isomer_listed_kj_per_mol": 104.8}
{"isomer": "O=C1N[C@@H](CF)[C@@H]1C1CC1", "delta_h_relative_to_the_lowest_isomer_listed_kj_per_mol": 63.8}
{"isomer": "NC[C@@H](F)Cc1ccco1", "delta_h_relative_to_the_lowest_isomer_listed_kj_per_mol": 12.9}
{"isomer": "C#CCCC(=N)OCCF", "delta_h_relative_to_the_lowest_isomer_listed_kj_per_mol": 154.5}
{"isomer": "CC(=O)N/C=C/C=C/CF", "delta_h_relative_to_the_lowest_isomer_listed_kj_per_mol": 0.0}
{"isomer": "C=CCCC(=O)/N=C/CF", "delta_h_relative_to_the_lowest_isomer_listed_kj_per_mol": 66.4}
{"isomer": "O=C1N[C@@H](C2CC2)[C@@H]1CF", "delta_h_relative_to_the_lowest_isomer_listed_kj_per_mol": 63.3}
{"isomer": "CC(=O)NCC=C=CCF", "delta_h_relative_to_the_lowest_isomer_listed_kj_per_mol": 80.3}

C6H7F2NO3 (±0.9 kJ/mol):

{"isomer": "NC(=O)/C=C\\C(=O)OCC(F)F", "delta_h_relative_to_the_lowest_isomer_listed_kj_per_mol": 10.1}
{"isomer": "NC(=O)/C=C/C(=O)OCC(F)F", "delta_h_relative_to_the_lowest_isomer_listed_kj_per_mol": 0.0}

C17H26N2O4 (±1.4 kJ/mol):

{"isomer": "C#CON(C=C)[C@@H]1[C@@H]2[C@H](N)CO[C@H]2CC[C@@H](CC)[C@@]1(C)C(=O)O", "delta_h_relative_to_the_lowest_isomer_listed_kj_per_mol": 23.5}
{"isomer": "C#CON(C=C)[C@@H]1[C@@H]2[C@H](N)CO[C@@H]2CC[C@@H](CC)[C@]1(C)C(=O)O", "delta_h_relative_to_the_lowest_isomer_listed_kj_per_mol": 46.3}
{"isomer": "C#CON(C=C)[C@@H]1[C@@H]2[C@H](CC[C@H](CC)[C@@]1(C)C(=O)O)OC[C@@H]2N", "delta_h_relative_to_the_lowest_isomer_listed_kj_per_mol": 0.0}
{"isomer": "C#CON(C=C)[C@@H]1[C@@H]2[C@H](N)CO[C@@H]2CC[C@H](CC)[C@@]1(C)C(=O)O", "delta_h_relative_to_the_lowest_isomer_listed_kj_per_mol": 38.8}